Calculated conformers (isolated molecules, atoms numbered as in the SMILES, hydrogens last, from a machine-learned potential, ±0.1 kcal/mol)

O=CCON=O

conformer: shape, relative energy (kcal/mol)
1: O1-C2-C3-O4 161°; C2-C3-O4-N5 113°; C3-O4-N5-O6 -179°, 0.00
2: O1-C2-C3-O4 8°; C2-C3-O4-N5 -76°; C3-O4-N5-O6 175°, 0.17

O=NOCC1CC1

1: O1-N2-O3-C4 176°; N2-O3-C4-C5 -93°; O3-C4-C5-C6 83°, 0.00
2: O1-N2-O3-C4 -178°; N2-O3-C4-C5 93°; O3-C4-C5-C6 78°, 0.41
3: O1-N2-O3-C4 -179°; N2-O3-C4-C5 -173°; O3-C4-C5-C6 -150°, 1.03
4: O1-N2-O3-C4 -178°; N2-O3-C4-C5 106°; O3-C4-C5-C6 31°, 1.04

O=NOC[C@@H]1CO1

1: O1-N2-O3-C4 176°; N2-O3-C4-C5 -101°; O3-C4-C5-C6 149°, 0.00
2: O1-N2-O3-C4 -177°; N2-O3-C4-C5 91°; O3-C4-C5-C6 -96°, 0.04
3: O1-N2-O3-C4 178°; N2-O3-C4-C5 -103°; O3-C4-C5-C6 -91°, 0.19
4: O1-N2-O3-C4 -178°; N2-O3-C4-C5 101°; O3-C4-C5-C6 150°, 0.41
5: O1-N2-O3-C4 180°; N2-O3-C4-C5 177°; O3-C4-C5-C6 151°, 1.02

O=NOCS

1: O1-N2-O3-C4 -177°; N2-O3-C4-S5 88°; O3-C4-S5-H8 71°, 0.00
2: O1-N2-O3-C4 -179°; N2-O3-C4-S5 180°; O3-C4-S5-H8 -73°, 1.95
3: O1-N2-O3-C4 -178°; N2-O3-C4-S5 94°; O3-C4-S5-H8 -180°, 2.83
4: O1-N2-O3-C4 178°; N2-O3-C4-S5 -96°; O3-C4-S5-H8 -168°, 2.89

O=NOCc1ccc(C(F)(F)F)cc1

1: O1-N2-O3-C4 -179°; N2-O3-C4-C5 103°; O3-C4-C5-C6 109°; C7-C8-C9-F10 -143°, 0.00
2: O1-N2-O3-C4 -177°; N2-O3-C4-C5 88°; O3-C4-C5-C6 66°; C7-C8-C9-F10 -151°, 0.06
3: O1-N2-O3-C4 177°; N2-O3-C4-C5 -89°; O3-C4-C5-C6 108°; C7-C8-C9-F10 153°, 0.07
4: O1-N2-O3-C4 -180°; N2-O3-C4-C5 -179°; O3-C4-C5-C6 89°; C7-C8-C9-F10 -31°, 0.87

O=NOCc1ccc([N+](=O)[O-])cc1

1: O1-N2-O3-C4 -179°; N2-O3-C4-C5 109°; O3-C4-C5-C6 -56°; C7-C8-N9-O10 -1°, 0.00
2: O1-N2-O3-C4 -177°; N2-O3-C4-C5 90°; O3-C4-C5-C6 65°; C7-C8-N9-O10 -179°, 0.06
3: O1-N2-O3-C4 180°; N2-O3-C4-C5 179°; O3-C4-C5-C6 89°; C7-C8-N9-O10 -1°, 0.91